## Calculated bond lengths and angles (gas phase, atoms numbered as in the SMILES, hydrogens last)

### CS(=O)(=O)[C@@H]1CC[C@@H](/C(=N/O)SCO)CC1

bond: length (Å)
C1-S2: 1.768
S2=O3: 1.436
S2=O4: 1.435
S2-C5: 1.788
C5-C6: 1.525
C6-C7: 1.527
C7-C8: 1.529
C8-C9: 1.509
C9=N10: 1.280
N10-O11: 1.409
C9-S12: 1.764
S12-C13: 1.831
C13-O14: 1.387
C8-C15: 1.531
C15-C16: 1.525
C16-C5: 1.529

angle: value (degrees)
C1-S2-O3: 107.9
C1-S2-O4: 107.4
C1-S2-C5: 104.7
O3-S2-O4: 119.9
O3-S2-C5: 108.4
O4-S2-C5: 107.7
S2-C5-C6: 112.2
S2-C5-C16: 107.7
C6-C5-C16: 111.2
C5-C6-C7: 110.4
C6-C7-C8: 111.2
C7-C8-C9: 111.5
C7-C8-C15: 110.5
C9-C8-C15: 111.8

### CS(=O)(=O)[C@@H]1CC[C@@H](/C(=N\O)SCO)CC1

bond: length (Å)
C1-S2: 1.768
S2=O3: 1.435
S2=O4: 1.436
S2-C5: 1.787
C5-C6: 1.525
C6-C7: 1.527
C7-C8: 1.527
C8-C9: 1.505
C9=N10: 1.283
N10-O11: 1.411
C9-S12: 1.755
S12-C13: 1.821
C13-O14: 1.391
C8-C15: 1.533
C15-C16: 1.524
C16-C5: 1.529

angle: value (degrees)
C1-S2-O3: 107.3
C1-S2-O4: 107.9
C1-S2-C5: 104.7
O3-S2-O4: 119.9
O3-S2-C5: 107.6
O4-S2-C5: 108.4
S2-C5-C6: 112.2
S2-C5-C16: 107.8
C6-C5-C16: 111.3
C5-C6-C7: 110.3
C6-C7-C8: 110.6
C7-C8-C9: 113.5
C7-C8-C15: 110.4
C9-C8-C15: 109.5

### CS(=O)(=O)[C@H]1CC[C@H](C(F)F)C1

bond: length (Å)
C1-S2: 1.767
S2=O3: 1.437
S2=O4: 1.435
S2-C5: 1.782
C5-C6: 1.545
C6-C7: 1.531
C7-C8: 1.527
C8-C9: 1.504
C9-F10: 1.364
C9-F11: 1.360
C8-C12: 1.529
C12-C5: 1.545

angle: value (degrees)
C1-S2-O3: 108.2
C1-S2-O4: 107.8
C1-S2-C5: 104.1
O3-S2-O4: 119.5
O3-S2-C5: 108.1
O4-S2-C5: 108.0
S2-C5-C6: 112.5
S2-C5-C12: 108.1
C6-C5-C12: 106.5
C5-C6-C7: 105.0
C6-C7-C8: 102.8
C7-C8-C9: 114.4
C7-C8-C12: 103.3
C9-C8-C12: 113.0

### CS(=O)(=O)[C@H]1CC[C@@H](C(F)F)C1

bond: length (Å)
C1-S2: 1.768
S2=O3: 1.434
S2=O4: 1.439
S2-C5: 1.789
C5-C6: 1.533
C6-C7: 1.528
C7-C8: 1.538
C8-C9: 1.503
C9-F10: 1.361
C9-F11: 1.365
C8-C12: 1.547
C12-C5: 1.535

angle: value (degrees)
C1-S2-O3: 107.7
C1-S2-O4: 107.7
C1-S2-C5: 103.7
O3-S2-O4: 119.6
O3-S2-C5: 108.3
O4-S2-C5: 108.6
S2-C5-C6: 109.7
S2-C5-C12: 111.7
C6-C5-C12: 105.0
C5-C6-C7: 104.2
C6-C7-C8: 104.7
C7-C8-C9: 111.6
C7-C8-C12: 106.5
C9-C8-C12: 111.8